**Effects of one substituent (computed, isolated molecules, 298.15 K, ±0.6 kcal/mol)**

**Bond dissociation enthalpy**

substituent: molecule | product | bond dissociation enthalpy (kcal/mol)
carbamoyl: NC(=O)CNS(=O)(=O)c1cccc(S)c1 | NC(=O)CNS(=O)(=O)c1[c]c(S)ccc1 + [H] | 114.0
chloro: O=S(=O)(NCCl)c1cccc(S)c1 | O=S(=O)(NCCl)c1[c]c(S)ccc1 + [H] | 114.5
nitro: O=[N+]([O-])CNS(=O)(=O)c1cccc(S)c1 | O=[N+]([O-])CNS(=O)(=O)c1[c]c(S)ccc1 + [H] | 114.7
formyl: O=CCNS(=O)(=O)c1cccc(S)c1 | O=CCNS(=O)(=O)c1[c]c(S)ccc1 + [H] | 114.2
acetyl: CC(=O)CNS(=O)(=O)c1cccc(S)c1 | CC(=O)CNS(=O)(=O)c1[c]c(S)ccc1 + [H] | 114.0
isopropyl: CC(C)CNS(=O)(=O)c1cccc(S)c1 | CC(C)CNS(=O)(=O)c1[c]c(S)ccc1 + [H] | 114.3
dimethylamino: CN(C)CNS(=O)(=O)c1cccc(S)c1 | CN(C)CNS(=O)(=O)c1[c]c(S)ccc1 + [H] | 114.4
methoxy: COCNS(=O)(=O)c1cccc(S)c1 | COCNS(=O)(=O)c1[c]c(S)ccc1 + [H] | 114.3
hydroxymethyl: O=S(=O)(NCCO)c1cccc(S)c1 | O=S(=O)(NCCO)c1[c]c(S)ccc1 + [H] | 114.5
phenyl: O=S(=O)(NCc1ccccc1)c1cccc(S)c1 | O=S(=O)(NCc1ccccc1)c1[c]c(S)ccc1 + [H] | 115.2
fluoro: O=S(=O)(NCF)c1cccc(S)c1 | O=S(=O)(NCF)c1[c]c(S)ccc1 + [H] | 114.7
aminomethyl: NCCNS(=O)(=O)c1cccc(S)c1 | NCCNS(=O)(=O)c1[c]c(S)ccc1 + [H] | 114.4
acetoxy: CC(=O)OCNS(=O)(=O)c1cccc(S)c1 | CC(=O)OCNS(=O)(=O)c1[c]c(S)ccc1 + [H] | 114.9
methoxycarbonyl: COC(=O)CNS(=O)(=O)c1cccc(S)c1 | COC(=O)CNS(=O)(=O)c1[c]c(S)ccc1 + [H] | 114.4
methylsulfonyl: CS(=O)(=O)CNS(=O)(=O)c1cccc(S)c1 | CS(=O)(=O)CNS(=O)(=O)c1[c]c(S)ccc1 + [H] | 114.3
mercapto: O=S(=O)(NCS)c1cccc(S)c1 | O=S(=O)(NCS)c1[c]c(S)ccc1 + [H] | 114.3
tert-butyl: CC(C)(C)CNS(=O)(=O)c1cccc(S)c1 | CC(C)(C)CNS(=O)(=O)c1[c]c(S)ccc1 + [H] | 114.3
vinyl: C=CCNS(=O)(=O)c1cccc(S)c1 | C=CCNS(=O)(=O)c1[c]c(S)ccc1 + [H] | 114.4
methylthio: CSCNS(=O)(=O)c1cccc(S)c1 | CSCNS(=O)(=O)c1[c]c(S)ccc1 + [H] | 114.3
acetamido: CC(=O)NCNS(=O)(=O)c1cccc(S)c1 | CC(=O)NCNS(=O)(=O)c1[c]c(S)ccc1 + [H] | 114.4

**Deprotonation enthalpy**

substituent: molecule | product | deprotonation enthalpy (kcal/mol)
H: CSC(N)C(=O)O | CSC(N)C(=O)[O-] | 336.0
2-thienyl: CSC(Nc1cccs1)C(=O)O | CSC(Nc1cccs1)C(=O)[O-] | 328.3
dimethylamino: CSC(NN(C)C)C(=O)O | CSC(NN(C)C)C(=O)[O-] | 335.4
4-(trifluoromethyl)phenyl: CSC(Nc1ccc(C(F)(F)F)cc1)C(=O)O | CSC(Nc1ccc(C(F)(F)F)cc1)C(=O)[O-] | 322.4
aminomethyl: CSC(NCN)C(=O)O | CSC(NCN)C(=O)[O-] | 335.5
cyanomethyl: CSC(NCC#N)C(=O)O | CSC(NCC#N)C(=O)[O-] | 327.9

**Proton affinity**

substituent: molecule | product | proton affinity (kcal/mol)
methoxycarbonyl: COC(=O)CNC(=O)NCC(=O)O | COC(=O)CNC(=[OH+])NCC(=O)O | 219.3
amino: NCNC(=O)NCC(=O)O | NCNC(=[OH+])NCC(=O)O | 220.5
acetoxy: CC(=O)OCNC(=O)NCC(=O)O | CC(=O)OCNC(=[OH+])NCC(=O)O | 220.8
bromo: O=C(O)CNC(=O)NCBr | O=C(O)CNC(=[OH+])NCBr | 215.6
ethynyl: C#CCNC(=O)NCC(=O)O | C#CCNC(=[OH+])NCC(=O)O | 219.6
methylsulfonyl: CS(=O)(=O)CNC(=O)NCC(=O)O | CS(=O)(=O)CNC(=[OH+])NCC(=O)O | 213.6
hydroxymethyl: O=C(O)CNC(=O)NCCO | O=C(O)CNC(=[OH+])NCCO | 224.5
vinyl: C=CCNC(=O)NCC(=O)O | C=CCNC(=[OH+])NCC(=O)O | 221.3
acetyl: CC(=O)CNC(=O)NCC(=O)O | CC(=O)CNC(=[OH+])NCC(=O)O | 222.2
tert-butyl: CC(C)(C)CNC(=O)NCC(=O)O | CC(C)(C)CNC(=[OH+])NCC(=O)O | 223.2
methoxy: COCNC(=O)NCC(=O)O | COCNC(=[OH+])NCC(=O)O | 221.6
carboxy: O=C(O)CNC(=O)NCC(=O)O | O=C(O)CNC(=[OH+])NCC(=O)O | 219.3
methyl: CCNC(=O)NCC(=O)O | CCNC(=[OH+])NCC(=O)O | 221.6
cyclopropyl: O=C(O)CNC(=O)NCC1CC1 | O=C(O)CNC(=[OH+])NCC1CC1 | 222.5
mercapto: O=C(O)CNC(=O)NCS | O=C(O)CNC(=[OH+])NCS | 215.8
acetamido: CC(=O)NCNC(=O)NCC(=O)O | CC(=O)NCNC(=[OH+])NCC(=O)O | 222.5
trifluoromethyl: O=C(O)CNC(=O)NCC(F)(F)F | O=C(O)CNC(=[OH+])NCC(F)(F)F | 213.0
fluoro: O=C(O)CNC(=O)NCF | O=C(O)CNC(=[OH+])NCF | 212.4
isopropyl: CC(C)CNC(=O)NCC(=O)O | CC(C)CNC(=[OH+])NCC(=O)O | 222.6
carbamoyl: NC(=O)CNC(=O)NCC(=O)O | NC(=O)CNC(=[OH+])NCC(=O)O | 224.0